# Computed heats of reaction (gas phase, 298.15 K, ±0.4 to 1 kcal/mol)

reaction	ΔH (kcal/mol)	ΔG (kcal/mol)	log10 K
NS(=O)(=O)c1nnco1 + nitric acid (O[N+](=O)[O-]) ⇌ NS(=O)(=O)c1nnc([N+](=O)[O-])o1 + water (O)	-13.1	-11.9	8.7
NS(=O)(=O)c1nnco1 + chlorine (ClCl) ⇌ NS(=O)(=O)c1nnc(Cl)o1 + hydrogen chloride (Cl)	-23.7	-23.2	17.0
COC(c1ccccc1)c1ccccc1 + methane (C) ⇌ methoxymethylbenzene (COCc1ccccc1) + toluene (Cc1ccccc1)	5.5	2.2	-1.6
COC(c1ccccc1)c1ccccc1 + chlorine (ClCl) ⇌ COC(c1ccccc1)c1ccccc1Cl + hydrogen chloride (Cl)	-29.7	-28.9	21.2
COC(c1ccccc1)c1ccccc1 + chlorine (ClCl) ⇌ COC(c1ccccc1)c1ccc(Cl)cc1 + hydrogen chloride (Cl)	-29.6	-29.0	21.2
COC(c1ccccc1)c1ccccc1 + nitric acid (O[N+](=O)[O-]) ⇌ COC(c1ccccc1)c1cccc([N+](=O)[O-])c1 + water (O)	-31.2	-29.5	21.6
COC(c1ccccc1)c1ccccc1 + chlorine (ClCl) ⇌ ClCOC(c1ccccc1)c1ccccc1 + hydrogen chloride (Cl)	-32.6	-31.7	23.2
COC(c1ccccc1)c1ccccc1 + nitric acid (O[N+](=O)[O-]) ⇌ COC(c1ccccc1)c1ccccc1[N+](=O)[O-] + water (O)	-28.5	-26.5	19.4
COC(c1ccccc1)c1ccccc1 + chlorine (ClCl) ⇌ COC(Cl)(c1ccccc1)c1ccccc1 + hydrogen chloride (Cl)	-31.7	-30.7	22.5
N#CCCOC(=N)C[SiH3] + chlorine (ClCl) ⇌ N#CCCOC(=N)C([SiH3])Cl + hydrogen chloride (Cl)	-25.4	-24.6	18.0
N#CCCOC(=N)C[SiH3] + water (O) ⇌ N=C(C[SiH3])OCCC(N)=O	-18.2	-6.4	4.7
N#CCCOC(=N)C[SiH3] + methane (C) ⇌ CCC#N + COC(=N)C[SiH3]	4.8	2.3	-1.7
N#CCCOC(=N)C[SiH3] + hydrogen ([H][H]) ⇌ N#CCCOC(N)C[SiH3]	-12.5	-4.3	3.1
N#CCCOC(=N)C[SiH3] + methane (C) ⇌ CC(=N)OCCC#N + C[SiH3]	0.9	-0.6	0.4
N#CCCOC(=N)C[SiH3] + chlorine (ClCl) ⇌ N#CCC(Cl)OC(=N)C[SiH3] + hydrogen chloride (Cl)	-29.4	-28.8	21.1
CN(C)C1CCCC1C1CC1 + hydrogen ([H][H]) ⇌ CC(C)C1CCCC1N(C)C	-37.4	-29.2	21.4
CN(C)C1CCCC1C1CC1 + hydrogen ([H][H]) ⇌ CCCC1CCCC1N(C)C	-36.8	-29.5	21.7
CN(C)C1CCCC1C1CC1 + chlorine (ClCl) ⇌ CN(CCl)C1CCCC1C1CC1 + hydrogen chloride (Cl)	-35.3	-35.2	25.8
CN(C)C1CCCC1C1CC1 + chlorine (ClCl) ⇌ CN(C)C1C(Cl)CCC1C1CC1 + hydrogen chloride (Cl)	-31.6	-31.3	22.9
CSc1cc(C)cnn1 + nitric acid (O[N+](=O)[O-]) ⇌ CSc1nncc(C)c1[N+](=O)[O-] + water (O)	-22.8	-20.6	15.1
CSc1cc(C)cnn1 + chlorine (ClCl) ⇌ CSc1cc(C)c(Cl)nn1 + hydrogen chloride (Cl)	-30.0	-28.8	21.1
CSc1cc(C)cnn1 + chlorine (ClCl) ⇌ Cc1cnnc(SCCl)c1 + hydrogen chloride (Cl)	-25.3	-24.5	18.0
CSc1cc(C)cnn1 + chlorine (ClCl) ⇌ CSc1nncc(C)c1Cl + hydrogen chloride (Cl)	-29.2	-28.0	20.5
CSc1cc(C)cnn1 + nitric acid (O[N+](=O)[O-]) ⇌ CSc1cc(C)c([N+](=O)[O-])nn1 + water (O)	-25.4	-23.5	17.2
CSc1cc(C)cnn1 + hydrogen peroxide (OO) ⇌ Cc1cnnc(S(C)=O)c1 + water (O)	-48.3	-46.8	34.3
CSc1cc(C)cnn1 + chlorine (ClCl) ⇌ CSc1cc(CCl)cnn1 + hydrogen chloride (Cl)	-25.1	-24.1	17.6
C=C([SiH3])C=CC#CC + methane (C) ⇌ C=C[SiH3] + CC#CC=CC	8.1	5.7	-4.2
C=C([SiH3])C=CC#CC + 1,3-butadiene (C=CC=C) ⇌ CC#CC=CC1([SiH3])CC=CCC1	-33.7	-18.7	13.7
C=C([SiH3])C=CC#CC + hydrogen chloride (Cl) ⇌ CC#CC=CC(C)([SiH3])Cl	-10.8	-0.1	0.1
C=C([SiH3])C=CC#CC + bromine (BrBr) ⇌ CC#CC=CC([SiH3])(Br)CBr	-22.6	-11.0	8.1
C=C([SiH3])C=CC#CC + water (O) ⇌ CC#CC=CC([SiH3])CO	-4.4	6.4	-4.7
C=C([SiH3])C=CC#CC + 1,3-butadiene (C=CC=C) ⇌ C=C([SiH3])C1CC=CCC1C#CC	-32.9	-17.3	12.7
C=C([SiH3])C=CC#CC + hydrogen ([H][H]) ⇌ C=C([SiH3])C=CC=CC	-41.0	-31.2	22.9
C=C([SiH3])C=CC#CC + water (O) ⇌ C=C([SiH3])C(O)CC#CC	-4.3	7.4	-5.4
CC(=O)NC1CCC(=O)C(C=O)C1 + methane (C) ⇌ ethane (CC) + O=CNC1CCC(=O)C(C=O)C1	10.6	9.4	-6.9
CC(=O)NC1CCC(=O)C(C=O)C1 + methanol (CO) ⇌ COC1(O)CCC(NC(C)=O)CC1C=O	-11.3	1.9	-1.4
CC(=O)NC1CCC(=O)C(C=O)C1 + methane (C) ⇌ formaldehyde (C=O) + CC(=O)NC1CCC(=O)C(C)C1	10.0	8.0	-5.9
CC(=O)NC1CCC(=O)C(C=O)C1 + hydrogen ([H][H]) ⇌ CC(=O)NC1CCC(O)C(C=O)C1	-17.4	-8.9	6.5
CC(=O)NC1CCC(=O)C(C=O)C1 + methylamine (CN) ⇌ CN=CC1CC(NC(C)=O)CCC1=O + water (O)	-4.2	-2.9	2.2
CC(=O)NC1CCC(=O)C(C=O)C1 + water (O) ⇌ CC(=O)NC1CCC(O)(O)C(C=O)C1	-8.7	2.8	-2.1
CC(=O)NC1CCC(=O)C(C=O)C1 + hydrogen peroxide (OO) ⇌ CC(=O)NC1CCC(=O)C(C(=O)O)C1 + water (O)	-86.4	-85.8	62.9
CC(=O)NC1CCC(=O)C(C=O)C1 + chlorine (ClCl) ⇌ CC(=O)NC1CC(Cl)C(=O)C(C=O)C1 + hydrogen chloride (Cl)	-25.6	-25.8	18.9
CC(C=O)N=O + hydrogen peroxide (OO) ⇌ CC(N=O)C(=O)O + water (O)	-87.2	-86.2	63.2
CC(C=O)N=O + methylamine (CN) ⇌ CN=CC(C)N=O + water (O)	-6.2	-4.9	3.6
CC(C=O)N=O + water (O) ⇌ CC(N=O)C(O)O	-8.6	2.7	-2.0
CC(C=O)N=O + methane (C) ⇌ acetaldehyde (CC=O) + CCN=O	1.0	-1.0	0.7
CC(C=O)N=O + methane (C) ⇌ ethane (CC) + O=CCN=O	6.6	5.4	-4.0
CC(C=O)N=O + hydrogen ([H][H]) ⇌ CC(CO)N=O	-20.2	-11.1	8.1
CC(C=O)N=O + chlorine (ClCl) ⇌ O=CC(CCl)N=O + hydrogen chloride (Cl)	-25.4	-25.1	18.4
CC(C=O)N=O + chlorine (ClCl) ⇌ CC(Cl)(C=O)N=O + hydrogen chloride (Cl)	-27.7	-27.2	19.9